Proton affinities (calculated, isolated molecules, 298.15 K, from a machine-learned potential, ±0.5 kcal/mol)

CC(C)C1CCCC(C(=O)O)O1

| ion formed | atom | proton affinity (kcal/mol) |
| --- | --- | --- |
| CC(C)C1CCCC(C(=O)O)[OH+]1 | O | 203.3 |
| CC(C)C1CCCC(C(O)=[OH+])O1 | O | 202.7 |
| CC(C)C1CCCC(C(=O)[OH2+])O1 | O | 183.4 |

COC1CCCC(S)N1

| ion formed | atom | proton affinity (kcal/mol) |
| --- | --- | --- |
| COC1CCCC(S)[NH2+]1 | N | 222.3 |
| COC1CCCC([SH2+])N1 | S | 193.0 |